Bond dissociation enthalpy by substituent (calculated, gas phase, 298.15 K, ±0.5 kcal/mol):

substituent: molecule | product | bond dissociation enthalpy (kcal/mol)
dihydroxyboryl: COC(CB(O)O)(OC)S(C)=O | C[O] + CO[C](CB(O)O)S(C)=O | 82.5
allyl: C=CCCC(OC)(OC)S(C)=O | C=CCC[C](OC)S(C)=O + C[O] | 84.8
benzyl: COC(CCc1ccccc1)(OC)S(C)=O | C[O] + CO[C](CCc1ccccc1)S(C)=O | 86.1
formyl: COC(CC=O)(OC)S(C)=O | C[O] + CO[C](CC=O)S(C)=O | 86.3
cyclopropyl: COC(CC1CC1)(OC)S(C)=O | C[O] + CO[C](CC1CC1)S(C)=O | 86.4
carboxy: COC(CC(=O)O)(OC)S(C)=O | C[O] + CO[C](CC(=O)O)S(C)=O | 86.7
cyanomethyl: COC(CCC#N)(OC)S(C)=O | C[O] + CO[C](CCC#N)S(C)=O | 87.1
H: COC(C)(OC)S(C)=O | C[O] + CO[C](C)S(C)=O | 87.3

carbamoyl: CSc1cc(C(N)=O)ccn1 | CSc1cc(C(N)=O)[c]cn1 + [H] | 112.6
dimethylamino: CSc1cc(N(C)C)ccn1 | CSc1cc(N(C)C)[c]cn1 + [H] | 112.7
tert-butyl: CSc1cc(C(C)(C)C)ccn1 | CSc1cc(C(C)(C)C)[c]cn1 + [H] | 112.9
isopropyl: CSc1cc(C(C)C)ccn1 | CSc1cc(C(C)C)[c]cn1 + [H] | 113.4
cyclopropyl: CSc1cc(C2CC2)ccn1 | CSc1cc(C2CC2)[c]cn1 + [H] | 113.5
vinyl: C=Cc1ccnc(SC)c1 | C=Cc1[c]cnc(SC)c1 + [H] | 113.6
acetyl: CSc1cc(C(C)=O)ccn1 | CSc1cc(C(C)=O)[c]cn1 + [H] | 113.7
aminomethyl: CSc1cc(CN)ccn1 | CSc1cc(CN)[c]cn1 + [H] | 113.9
methyl: CSc1cc(C)ccn1 | CSc1cc(C)[c]cn1 + [H] | 113.9
benzyl: CSc1cc(Cc2ccccc2)ccn1 | CSc1cc(Cc2ccccc2)[c]cn1 + [H] | 113.9
ethyl: CCc1ccnc(SC)c1 | CCc1[c]cnc(SC)c1 + [H] | 113.9
phenyl: CSc1cc(-c2ccccc2)ccn1 | CSc1cc(-c2ccccc2)[c]cn1 + [H] | 113.9
hydroxymethyl: CSc1cc(CO)ccn1 | CSc1cc(CO)[c]cn1 + [H] | 114.0
H: 2-methylthiopyridine (CSc1ccccn1) | CSc1cc[c]cn1 + [H] | 114.1
methylthio: CSc1ccnc(SC)c1 | CSc1[c]cnc(SC)c1 + [H] | 114.1
acetamido: CSc1cc(NC(C)=O)ccn1 | CSc1cc(NC(C)=O)[c]cn1 + [H] | 114.3
mercapto: CSc1cc(S)ccn1 | CSc1cc(S)[c]cn1 + [H] | 114.4
methoxy: COc1ccnc(SC)c1 | COc1[c]cnc(SC)c1 + [H] | 114.6
amino: CSc1cc(N)ccn1 | CSc1cc(N)[c]cn1 + [H] | 114.6
acetoxy: CSc1cc(OC(C)=O)ccn1 | CSc1cc(OC(C)=O)[c]cn1 + [H] | 114.7
hydroxy: CSc1cc(O)ccn1 | CSc1cc(O)[c]cn1 + [H] | 114.9
formyl: CSc1cc(C=O)ccn1 | CSc1cc(C=O)[c]cn1 + [H] | 115.1
methoxycarbonyl: COC(=O)c1ccnc(SC)c1 | COC(=O)c1[c]cnc(SC)c1 + [H] | 115.3
ethynyl: C#Cc1ccnc(SC)c1 | C#Cc1[c]cnc(SC)c1 + [H] | 115.4
bromo: CSc1cc(Br)ccn1 | CSc1cc(Br)[c]cn1 + [H] | 115.5
carboxy: CSc1cc(C(=O)O)ccn1 | CSc1cc(C(=O)O)[c]cn1 + [H] | 115.5
trifluoromethyl: CSc1cc(C(F)(F)F)ccn1 | CSc1cc(C(F)(F)F)[c]cn1 + [H] | 115.5
methylsulfonyl: CSc1cc(S(C)(=O)=O)ccn1 | CSc1cc(S(C)(=O)=O)[c]cn1 + [H] | 115.7
chloro: CSc1cc(Cl)ccn1 | CSc1cc(Cl)[c]cn1 + [H] | 115.9
cyano: CSc1cc(C#N)ccn1 | CSc1cc(C#N)[c]cn1 + [H] | 116.0
fluoro: CSc1cc(F)ccn1 | CSc1cc(F)[c]cn1 + [H] | 116.6
nitro: CSc1cc([N+](=O)[O-])ccn1 | CSc1cc([N+](=O)[O-])[c]cn1 + [H] | 117.1

carbamoyl: CSc1cc2cccc(C(N)=O)c2[nH]1 | CSc1cc2cc[c]c(C(N)=O)c2[nH]1 + [H] | 111.1
tert-butyl: CSc1cc2cccc(C(C)(C)C)c2[nH]1 | CSc1cc2cc[c]c(C(C)(C)C)c2[nH]1 + [H] | 111.2
isopropyl: CSc1cc2cccc(C(C)C)c2[nH]1 | CSc1cc2cc[c]c(C(C)C)c2[nH]1 + [H] | 112.1
acetyl: CSc1cc2cccc(C(C)=O)c2[nH]1 | CSc1cc2cc[c]c(C(C)=O)c2[nH]1 + [H] | 112.3
dimethylamino: CSc1cc2cccc(N(C)C)c2[nH]1 | CSc1cc2cc[c]c(N(C)C)c2[nH]1 + [H] | 112.7
ethyl: CCc1cccc2cc(SC)[nH]c12 | CCc1[c]ccc2cc(SC)[nH]c12 + [H] | 112.9
aminomethyl: CSc1cc2cccc(CN)c2[nH]1 | CSc1cc2cc[c]c(CN)c2[nH]1 + [H] | 112.9
benzyl: CSc1cc2cccc(Cc3ccccc3)c2[nH]1 | CSc1cc2cc[c]c(Cc3ccccc3)c2[nH]1 + [H] | 112.9
methyl: CSc1cc2cccc(C)c2[nH]1 | CSc1cc2cc[c]c(C)c2[nH]1 + [H] | 112.9
H: CSc1cc2ccccc2[nH]1 | CSc1cc2cc[c]cc2[nH]1 + [H] | 113.0
hydroxymethyl: CSc1cc2cccc(CO)c2[nH]1 | CSc1cc2cc[c]c(CO)c2[nH]1 + [H] | 113.0
vinyl: C=Cc1cccc2cc(SC)[nH]c12 | C=Cc1[c]ccc2cc(SC)[nH]c12 + [H] | 113.1
phenyl: CSc1cc2cccc(-c3ccccc3)c2[nH]1 | CSc1cc2cc[c]c(-c3ccccc3)c2[nH]1 + [H] | 113.2
cyclopropyl: CSc1cc2cccc(C3CC3)c2[nH]1 | CSc1cc2cc[c]c(C3CC3)c2[nH]1 + [H] | 113.2
methoxy: COc1cccc2cc(SC)[nH]c12 | COc1[c]ccc2cc(SC)[nH]c12 + [H] | 113.2
acetamido: CSc1cc2cccc(NC(C)=O)c2[nH]1 | CSc1cc2cc[c]c(NC(C)=O)c2[nH]1 + [H] | 113.3
amino: CSc1cc2cccc(N)c2[nH]1 | CSc1cc2cc[c]c(N)c2[nH]1 + [H] | 113.5
formyl: CSc1cc2cccc(C=O)c2[nH]1 | CSc1cc2cc[c]c(C=O)c2[nH]1 + [H] | 113.7
methylthio: CSc1cc2cccc(SC)c2[nH]1 | CSc1cc2cc[c]c(SC)c2[nH]1 + [H] | 113.7
hydroxy: CSc1cc2cccc(O)c2[nH]1 | CSc1cc2cc[c]c(O)c2[nH]1 + [H] | 113.8
mercapto: CSc1cc2cccc(S)c2[nH]1 | CSc1cc2cc[c]c(S)c2[nH]1 + [H] | 113.8
methoxycarbonyl: COC(=O)c1cccc2cc(SC)[nH]c12 | COC(=O)c1[c]ccc2cc(SC)[nH]c12 + [H] | 114.0
carboxy: CSc1cc2cccc(C(=O)O)c2[nH]1 | CSc1cc2cc[c]c(C(=O)O)c2[nH]1 + [H] | 114.1
ethynyl: C#Cc1cccc2cc(SC)[nH]c12 | C#Cc1[c]ccc2cc(SC)[nH]c12 + [H] | 114.2
bromo: CSc1cc2cccc(Br)c2[nH]1 | CSc1cc2cc[c]c(Br)c2[nH]1 + [H] | 114.4
trifluoromethyl: CSc1cc2cccc(C(F)(F)F)c2[nH]1 | CSc1cc2cc[c]c(C(F)(F)F)c2[nH]1 + [H] | 114.4
methylsulfonyl: CSc1cc2cccc(S(C)(=O)=O)c2[nH]1 | CSc1cc2cc[c]c(S(C)(=O)=O)c2[nH]1 + [H] | 114.6
acetoxy: CSc1cc2cccc(OC(C)=O)c2[nH]1 | CSc1cc2cc[c]c(OC(C)=O)c2[nH]1 + [H] | 114.8
chloro: CSc1cc2cccc(Cl)c2[nH]1 | CSc1cc2cc[c]c(Cl)c2[nH]1 + [H] | 114.8
cyano: CSc1cc2cccc(C#N)c2[nH]1 | CSc1cc2cc[c]c(C#N)c2[nH]1 + [H] | 114.8
fluoro: CSc1cc2cccc(F)c2[nH]1 | CSc1cc2cc[c]c(F)c2[nH]1 + [H] | 115.5
nitro: CSc1cc2cccc([N+](=O)[O-])c2[nH]1 | CSc1cc2cc[c]c([N+](=O)[O-])c2[nH]1 + [H] | 115.8